# Calculated electron affinities of radicals (isolated molecules, 298.15 K, ±2 kJ/mol)

radical	anion	electron affinity (kJ/mol)
CC#CC[NH]	CC#CC[NH-]	82
CC(C)[CH]C(=O)N(C)CN(C)C	CC(C)[CH-]C(=O)N(C)CN(C)C	157
[CH2]C(=O)C=C=CC	[CH2-]C(=O)C=C=CC	180
CC(=O)[C]1CCCCC1C=O	CC(=O)[C-]1CCCCC1C=O	185
CS(=O)(=O)[CH]NCO	CS(=O)(=O)[CH-]NCO	191
NC[CH]C(=O)Nc1cccc(C2CC2)c1	NC[CH-]C(=O)Nc1cccc(C2CC2)c1	194
CC(=O)C1CCCC[C]1C=O	CC(=O)C1CCCC[C-]1C=O	205
CS(=O)(=O)C[N]CO	CS(=O)(=O)C[N-]CO	217
[CH2]C(=O)C1CCCCC1C=O	[CH2-]C(=O)C1CCCCC1C=O	218
O=C(O)c1c[nH]c2cc([S])ccc12	O=C(O)c1c[nH]c2cc([S-])ccc12	232
[CH2]S(=O)(=O)CNCO	[CH2-]S(=O)(=O)CNCO	258
[O]C1CC(S)(Cl)CC1Cl	[O-]C1CC(S)(Cl)CC1Cl	265
NCCC(=O)[N]c1cccc(C2CC2)c1	NCCC(=O)[N-]c1cccc(C2CC2)c1	266
NC(C(=O)NC[S])[N+](=O)[O-]	NC(C(=O)NC[S-])[N+](=O)[O-]	270
CS(=O)(=O)CNC[O]	CS(=O)(=O)CNC[O-]	270
N#Cc1ccc(CC([O])=CB(O)O)cc1	N#Cc1ccc(CC([O-])=CB(O)O)cc1	299
O=C(O)C1=C[N]c2cc(S)ccc21	O=C(O)c1c[n-]c2cc(S)ccc12	311
OC1CC([S])(Cl)CC1Cl	OC1CC([S-])(Cl)CC1Cl	316
[O]C(=O)c1c[nH]c2cc(S)ccc12	O=C([O-])c1c[nH]c2cc(S)ccc12	347
N#Cc1ccc(CC(O)=CB([O])O)cc1	N#Cc1ccc(CC(O)=CB([O-])O)cc1	351
NC(C(=O)[N]CS)[N+](=O)[O-]	NC(C(=O)[N-]CS)[N+](=O)[O-]	358